Calculated forces (±0.009 eV/Å), one bond to hydrogen stretched or pressed. Atoms in the order of the SMILES, hydrogens last

| molecule | bond | relaxed length (Å) | length (Å) | force on H, away from its neighbour (eV/Å) | energy above the relaxed shape (eV) |
| --- | --- | --- | --- | --- | --- |
| CP(C)CCCCCO | C6–H21 | 1.095 | 1.313 | -3.777 | 0.508 |
| CS[C@H]1CC[C@H](c2ccc(C(F)(F)F)cc2)C1 | C1–H20 | 1.087 | 1.412 | -4.570 | 1.003 |
| CN(C)/C=C\C(=O)CCCO | C9–H23 | 1.092 | 1.420 | -4.329 | 0.967 |
| Nc1ccon1 | N1–H8 | 1.007 | 0.926 | 4.747 | 0.174 |
| CN(C)C(=O)C[Si](C)(C)C | C6–H18 | 1.089 | 1.197 | -2.648 | 0.160 |
| CC(C)(C)CP(C)(C)=O | C3–H13 | 1.092 | 0.961 | 6.307 | 0.363 |